**Electron affinities of radicals (calculated, isolated molecules, 298.15 K, from a machine-learned potential, ±1.8 kJ/mol)**

radical,anion,electron affinity (kJ/mol)
N=C(N)[CH]C(=O)O,N=C(N)[CH-]C(=O)O,242.6
N=C(N)CC([O])=O,N=C(N)CC(=O)[O-],388.5